**Reaction enthalpies from bond strengths (computed, isolated molecules, 298.15 K, bond dissociation enthalpies in kJ/mol, ±2 kJ/mol)**

CC(=O)NCCCCO + hydrogen peroxide (OO) -> CC(=O)NC(O)CCCO + water (O): ΔH -288 kJ/mol
  broken: C-H in CC(=O)NCCCCO 393, O-O in hydrogen peroxide (OO) 210
  formed: C-O in CC(=O)NC(O)CCCO 395, H-O in water (O) 496